**Conformers, calculated (isolated molecules, atoms numbered as in the SMILES, hydrogens last, ±0.1 kcal/mol)**

C=C/C=C(\C(=O)CC(=O)O)c1ccco1

| conformer | shape | ΔE (kcal/mol) |
| --- | --- | --- |
| 1 | C1-C2-C3-C4 -179°; C3-C4-C5-O6 -42°; C4-C5-C7-C8 128°; C5-C7-C8-O9 -136°; C7-C8-O10-H22 -10°; hydrogen bond O10-H···O6 1.86 Å | 0.00 |
| 2 | C1-C2-C3-C4 -180°; C3-C4-C5-O6 31°; C4-C5-C7-C8 53°; C5-C7-C8-O9 26°; C7-C8-O10-H22 -178° | 0.74 |
| 3 | C1-C2-C3-C4 180°; C3-C4-C5-O6 40°; C4-C5-C7-C8 141°; C5-C7-C8-O9 -149°; C7-C8-O10-H22 -9°; hydrogen bond O10-H···O6 1.76 Å | 0.92 |
| 4 | C1-C2-C3-C4 -179°; C3-C4-C5-O6 54°; C4-C5-C7-C8 89°; C5-C7-C8-O9 -3°; C7-C8-O10-H22 180° | 1.32 |
| 5 | C1-C2-C3-C4 179°; C3-C4-C5-O6 45°; C4-C5-C7-C8 56°; C5-C7-C8-O9 26°; C7-C8-O10-H22 -177° | 1.73 |

CC(C)(C)COC(=O)C[N+](=O)[O-]

| conformer | shape | ΔE (kcal/mol) |
| --- | --- | --- |
| 1 | C1-C2-C5-O6 61°; C2-C5-O6-C7 177°; C5-O6-C7-O8 0°; O6-C7-C9-N10 2°; C7-C9-N10-O11 -91° | 0.00 |
| 2 | C1-C2-C5-O6 179°; C2-C5-O6-C7 105°; C5-O6-C7-O8 6°; O6-C7-C9-N10 29°; C7-C9-N10-O11 68° | 0.18 |
| 3 | C1-C2-C5-O6 -61°; C2-C5-O6-C7 -180°; C5-O6-C7-O8 0°; O6-C7-C9-N10 180°; C7-C9-N10-O11 90° | 0.83 |
| 4 | C1-C2-C5-O6 178°; C2-C5-O6-C7 105°; C5-O6-C7-O8 1°; O6-C7-C9-N10 177°; C7-C9-N10-O11 92° | 0.99 |

CC(=O)C[C@@H](O)[C@@H](O)C#N

| conformer | shape | ΔE (kcal/mol) |
| --- | --- | --- |
| 1 | C1-C2-C4-C5 165°; C2-C4-C5-O6 59°; C4-C5-O6-H17 -55°; C4-C5-C7-O8 -64°; C5-C7-O8-H19 -49°; hydrogen bond O6-H···O3 1.95 Å; hydrogen bond O8-H···O6 2.19 Å | 0.00 |
| 2 | C1-C2-C4-C5 174°; C2-C4-C5-O6 62°; C4-C5-O6-H17 -64°; C4-C5-C7-O8 -177°; C5-C7-O8-H19 45°; hydrogen bond O6-H···O3 2.08 Å; hydrogen bond O8-H···O6 2.17 Å | 0.19 |
| 3 | C1-C2-C4-C5 156°; C2-C4-C5-O6 -62°; C4-C5-O6-H17 100°; C4-C5-C7-O8 -84°; C5-C7-O8-H19 57°; hydrogen bond O6-H···O8 2.11 Å; hydrogen bond O8-H···O3 1.76 Å | 0.66 |
| 4 | C1-C2-C4-C5 -145°; C2-C4-C5-O6 -45°; C4-C5-O6-H17 30°; C4-C5-C7-O8 -171°; C5-C7-O8-H19 38°; hydrogen bond O6-H···O3 1.80 Å; hydrogen bond O8-H···O6 2.08 Å | 1.28 |
| 5 | C1-C2-C4-C5 -178°; C2-C4-C5-O6 170°; C4-C5-O6-H17 53°; C4-C5-C7-O8 -179°; C5-C7-O8-H19 42°; hydrogen bond O8-H···O6 2.24 Å | 2.11 |

19
CC(=O)C[C@@H](O)[C@@H](O)C#N conformer 1, 0.00 kcal/mol
C 1.053 2.154 -1.679
C -0.052 1.301 -1.129
O -1.217 1.494 -1.425
C 0.354 0.183 -0.197
C -0.817 -0.391 0.584
O -1.820 -0.904 -0.270
C -0.414 -1.601 1.430
O 0.020 -2.665 0.617
C 0.671 -1.248 2.354
N 1.506 -0.907 3.077
H 0.668 2.813 -2.451
H 1.852 1.528 -2.076
H 1.482 2.746 -0.870
H 0.815 -0.604 -0.800
H 1.128 0.548 0.482
H -1.229 0.375 1.249
H -2.058 -0.176 -0.860
H -1.283 -1.894 2.025
H -0.659 -2.755 -0.062

19
CC(=O)C[C@@H](O)[C@@H](O)C#N conformer 2, 0.19 kcal/mol
C -1.624 1.059 2.309
C -0.372 0.620 1.606
O 0.693 0.529 2.185
C -0.500 0.275 0.138
C 0.846 -0.001 -0.503
O 1.488 -1.115 0.084
C 0.745 -0.332 -1.989
O 2.005 -0.653 -2.512
C -0.230 -1.426 -2.211
N -1.019 -2.257 -2.368
H -2.394 0.294 2.201
H -1.419 1.236 3.359
H -2.008 1.968 1.846
H -1.145 -0.604 0.055
H -1.017 1.093 -0.372
H 1.483 0.885 -0.423
H 1.669 -0.867 0.998
H 0.383 0.541 -2.531
H 2.416 -1.246 -1.872

19
CC(=O)C[C@@H](O)[C@@H](O)C#N conformer 3, 0.66 kcal/mol
C 1.351 1.005 2.184
C 0.553 0.208 1.195
O 0.067 -0.864 1.504
C 0.378 0.831 -0.170
C 0.100 -0.099 -1.350
O 1.163 -1.001 -1.550
C -1.221 -0.902 -1.311
O -1.115 -2.081 -0.562
C -2.325 -0.037 -0.848
N -3.148 0.681 -0.470
H 1.292 0.549 3.167
H 0.990 2.033 2.219
H 2.389 1.039 1.854
H 1.282 1.396 -0.403
H -0.426 1.568 -0.074
H 0.048 0.540 -2.233
H 0.894 -1.838 -1.153
H -1.444 -1.211 -2.331
H -0.829 -1.818 0.332

19
CC(=O)C[C@@H](O)[C@@H](O)C#N conformer 4, 1.28 kcal/mol
C -2.156 0.249 -1.432
C -1.417 -0.232 -0.223
O -1.518 -1.375 0.181
C -0.570 0.788 0.523
C 0.719 0.251 1.144
O 0.553 -0.974 1.821
C 1.869 0.112 0.127
O 2.942 -0.567 0.710
C 1.413 -0.545 -1.121
N 1.012 -1.006 -2.103
H -2.863 -0.506 -1.761
H -1.430 0.439 -2.223
H -2.668 1.187 -1.216
H -0.343 1.633 -0.128
H -1.210 1.168 1.323
H 1.079 0.967 1.884
H -0.171 -1.449 1.379
H 2.217 1.107 -0.153
H 2.542 -1.248 1.268

C=NCCCl

| conformer | shape | ΔE (kcal/mol) |
| --- | --- | --- |
| 1 | C1-N2-C3-C4 115°; N2-C3-C4-Cl5 -70° | 0.00 |
| 2 | C1-N2-C3-C4 179°; N2-C3-C4-Cl5 180° | 1.88 |

11
C=NCCCl conformer 1, 0.00 kcal/mol
C -1.104 -1.529 -0.179
N 0.096 -1.125 -0.213
C 0.305 0.257 -0.596
C 0.898 1.036 0.558
Cl -0.291 1.243 1.874
H -1.308 -2.550 0.122
H -1.953 -0.891 -0.439
H 1.033 0.274 -1.410
H -0.616 0.743 -0.938
H 1.749 0.510 0.979
H 1.192 2.032 0.243

11
C=NCCCl conformer 2, 1.88 kcal/mol
C -1.065 1.720 0.422
N -0.926 0.550 -0.043
C 0.399 -0.051 0.087
C 0.353 -1.443 -0.502
Cl 1.955 -2.215 -0.378
H -2.032 2.203 0.344
H -0.255 2.276 0.902
H 1.143 0.546 -0.444
H 0.698 -0.104 1.136
H -0.356 -2.070 0.030
H 0.086 -1.412 -1.554

NC(=O)[C@@](N)(O)CCO

| conformer | shape | ΔE (kcal/mol) |
| --- | --- | --- |
| 1 | H10-N1-C2-O3 4°; N1-C2-C4-N5 37°; C2-C4-N5-H12 75°; C2-C4-O6-H14 18°; C2-C4-C7-C8 -151°; hydrogen bond N5-H···O9 2.30 Å; hydrogen bond O6-H···O3 1.98 Å; hydrogen bond O9-H···O6 2.27 Å | 0.00 |
| 2 | H10-N1-C2-O3 168°; N1-C2-C4-N5 39°; C2-C4-N5-H12 -170°; C2-C4-O6-H14 18°; C2-C4-C7-C8 -171°; hydrogen bond O6-H···O3 1.97 Å; hydrogen bond O9-H···O6 1.97 Å | 0.02 |
| 3 | H10-N1-C2-O3 165°; N1-C2-C4-N5 45°; C2-C4-N5-H12 69°; C2-C4-O6-H14 6°; C2-C4-C7-C8 -69°; hydrogen bond O6-H···O3 1.93 Å; hydrogen bond O9-H···O6 2.04 Å | 0.05 |
| 4 | H10-N1-C2-O3 167°; N1-C2-C4-N5 41°; C2-C4-N5-H12 74°; C2-C4-O6-H14 13°; C2-C4-C7-C8 -56°; hydrogen bond O6-H···O3 1.98 Å | 1.86 |
| 5 | H10-N1-C2-O3 7°; N1-C2-C4-N5 42°; C2-C4-N5-H12 73°; C2-C4-O6-H14 13°; C2-C4-C7-C8 -58°; hydrogen bond O6-H···O3 1.99 Å | 2.39 |

19
NC(=O)[C@@](N)(O)CCO conformer 1, 0.00 kcal/mol
N 0.491 -2.538 0.314
C 0.838 -1.511 -0.478
O 1.382 -1.621 -1.566
C 0.438 -0.123 0.044
N 0.591 -0.078 1.477
O 1.276 0.812 -0.614
C -1.037 0.137 -0.312
C -1.328 1.621 -0.495
O -0.790 2.421 0.550
H 0.736 -3.470 0.037
H 0.204 -2.334 1.255
H 1.575 -0.018 1.711
H 0.134 0.753 1.832
H 1.633 0.338 -1.381
H -1.658 -0.287 0.476
H -1.284 -0.375 -1.244
H -2.404 1.783 -0.490
H -0.939 1.957 -1.456
H 0.142 2.531 0.342

19
NC(=O)[C@@](N)(O)CCO conformer 2, 0.02 kcal/mol
N -0.136 0.079 -2.579
C 0.253 0.850 -1.549
O 0.422 2.057 -1.607
C 0.424 0.118 -0.208
N 1.011 -1.178 -0.438
O 1.260 0.941 0.593
C -0.957 -0.032 0.441
C -0.912 -0.550 1.871
O -0.368 0.379 2.782
H -0.073 -0.918 -2.479
H -0.241 0.498 -3.484
H 0.982 -1.729 0.409
H 1.988 -1.063 -0.680
H 1.227 1.817 0.175
H -1.557 -0.706 -0.173
H -1.439 0.947 0.442
H -1.929 -0.753 2.203
H -0.372 -1.504 1.921
H 0.416 0.748 2.360

19
NC(=O)[C@@](N)(O)CCO conformer 3, 0.05 kcal/mol
N -1.044 -0.157 2.111
C -1.188 -0.380 0.792
O -2.254 -0.357 0.199
C 0.120 -0.639 0.022
N 0.920 -1.569 0.782
O -0.259 -1.142 -1.248
C 0.910 0.663 -0.142
C 0.260 1.658 -1.092
O 0.450 1.308 -2.449
H -0.174 -0.414 2.543
H -1.871 -0.045 2.669
H 0.480 -2.481 0.776
H 1.826 -1.672 0.343
H -1.229 -1.078 -1.263
H 1.898 0.411 -0.537
H 1.050 1.113 0.841
H 0.720 2.635 -0.962
H -0.806 1.760 -0.861
H 0.191 0.384 -2.524

19
NC(=O)[C@@](N)(O)CCO conformer 4, 1.86 kcal/mol
N -0.037 -1.918 -1.259
C 0.799 -0.985 -0.769
O 1.769 -0.542 -1.363
C 0.416 -0.427 0.614
N -0.031 -1.516 1.452
O 1.559 0.213 1.134
C -0.733 0.573 0.475
C -0.439 1.709 -0.478
O -1.560 2.583 -0.426
H -0.678 -2.357 -0.623
H 0.186 -2.349 -2.137
H 0.771 -2.068 1.732
H -0.438 -1.141 2.299
H 2.171 0.297 0.388
H -0.915 0.992 1.467
H -1.636 0.054 0.155
H -0.294 1.330 -1.494
H 0.474 2.223 -0.172
H -1.384 3.332 -0.996

S[C@@H]1C[C@H]2CCCC[C@@H]2[C@@H]1/C=C/c1ccccn1

| conformer | shape | ΔE (kcal/mol) |
| --- | --- | --- |
| 1 | H19-S1-C2-C3 175°; C9-C10-C11-C12 118°; C11-C12-C13-C14 -177°; C3 on C4 equatorial; C10 on C9 equatorial | 0.00 |
| 2 | H19-S1-C2-C3 -64°; C9-C10-C11-C12 120°; C11-C12-C13-C14 -22°; C3 on C4 equatorial; C10 on C9 equatorial | 0.56 |
| 3 | H19-S1-C2-C3 69°; C9-C10-C11-C12 124°; C11-C12-C13-C14 -8°; C3 on C4 equatorial; C10 on C9 equatorial | 0.71 |
| 4 | H19-S1-C2-C3 61°; C9-C10-C11-C12 -11°; C11-C12-C13-C14 -178°; C3 on C4 equatorial; C10 on C9 equatorial | 2.84 |
| 5 | H19-S1-C2-C3 56°; C9-C10-C11-C12 -10°; C11-C12-C13-C14 13°; C3 on C4 equatorial; C10 on C9 equatorial | 3.26 |